Conformers (computed, isolated molecules, atoms numbered as in the SMILES, hydrogens last, ±0.1 kcal/mol)

CC[C@H]1CC[C@@H]2[C@H](CC[C@@H]3C[C@H](Sc4ccccn4)[C@@H]32)C1

conformer,shape,relative energy (kcal/mol)
1,C1-C2-C3-C4 178°; C11-C12-S13-C14 157°; C12-S13-C14-C15 174°,0.00
2,C1-C2-C3-C4 62°; C11-C12-S13-C14 76°; C12-S13-C14-C15 -2°,1.61
3,C1-C2-C3-C4 176°; C11-C12-S13-C14 77°; C12-S13-C14-C15 -179°,4.47
4,C1-C2-C3-C4 67°; C11-C12-S13-C14 78°; C12-S13-C14-C15 180°,4.72
5,C1-C2-C3-C4 70°; C11-C12-S13-C14 75°; C12-S13-C14-C15 -177°,4.72

CC[C@H]1CC[C@H]2CC[C@H](C(=O)C/C=N/O)[C@H]2c2c(C#N)n[nH]c21

conformer,shape,relative energy (kcal/mol)
1,C1-C2-C3-C4 59°; C8-C9-C10-O11 -95°; C9-C10-C12-C13 -163°; C10-C12-C13-N14 122°; C13-N14-O15-H43 180°,0.00
2,C1-C2-C3-C4 163°; C8-C9-C10-O11 -93°; C9-C10-C12-C13 -164°; C10-C12-C13-N14 -131°; C13-N14-O15-H43 -178°,1.48
3,C1-C2-C3-C4 -54°; C8-C9-C10-O11 -95°; C9-C10-C12-C13 -162°; C10-C12-C13-N14 123°; C13-N14-O15-H43 -180°,1.67
4,C1-C2-C3-C4 61°; C8-C9-C10-O11 -30°; C9-C10-C12-C13 64°; C10-C12-C13-N14 -109°; C13-N14-O15-H43 -177°,2.16
5,C1-C2-C3-C4 63°; C8-C9-C10-O11 -101°; C9-C10-C12-C13 -172°; C10-C12-C13-N14 -124°; C13-N14-O15-H43 -179°,2.86

CC[C@H]1CC[C@H]2CC[C@H](C(=O)C/C=N\O)[C@H]2c2c(C#N)n[nH]c21

conformer,shape,relative energy (kcal/mol)
1,C1-C2-C3-C4 58°; C8-C9-C10-O11 -24°; C9-C10-C12-C13 -15°; C10-C12-C13-N14 -68°; C13-N14-O15-H43 -177°,0.00
2,C1-C2-C3-C4 60°; C8-C9-C10-O11 -96°; C9-C10-C12-C13 -162°; C10-C12-C13-N14 165°; C13-N14-O15-H43 -180°,0.78
3,C1-C2-C3-C4 168°; C8-C9-C10-O11 -106°; C9-C10-C12-C13 77°; C10-C12-C13-N14 -92°; C13-N14-O15-H43 162°; hydrogen bond O15-H···N20 2.21 Å,0.86
4,C1-C2-C3-C4 60°; C8-C9-C10-O11 -94°; C9-C10-C12-C13 3°; C10-C12-C13-N14 -98°; C13-N14-O15-H43 -177°,1.01
5,C1-C2-C3-C4 172°; C8-C9-C10-O11 145°; C9-C10-C12-C13 -152°; C10-C12-C13-N14 74°; C13-N14-O15-H43 -170°; hydrogen bond O15-H···N20 2.16 Å,2.99

CC[C@H]1CC[C@H]2CC[C@@H](C(=O)C/C=N/O)[C@H]2c2c(C#N)n[nH]c21

conformer,shape,relative energy (kcal/mol)
1,C1-C2-C3-C4 60°; C8-C9-C10-O11 99°; C9-C10-C12-C13 111°; C10-C12-C13-N14 -15°; C13-N14-O15-H43 -177°,0.00
2,C1-C2-C3-C4 70°; C8-C9-C10-O11 86°; C9-C10-C12-C13 171°; C10-C12-C13-N14 -123°; C13-N14-O15-H43 180°,0.39
3,C1-C2-C3-C4 -52°; C8-C9-C10-O11 79°; C9-C10-C12-C13 62°; C10-C12-C13-N14 -107°; C13-N14-O15-H43 177°,1.62
4,C1-C2-C3-C4 160°; C8-C9-C10-O11 40°; C9-C10-C12-C13 -174°; C10-C12-C13-N14 -124°; C13-N14-O15-H43 -180°,1.63

CC[C@H]1CC[C@@H]2CC[C@H](C(=O)C/C=N/O)[C@H]2c2c(C#N)n[nH]c21

conformer,shape,relative energy (kcal/mol)
1,C1-C2-C3-C4 164°; C8-C9-C10-O11 -108°; C9-C10-C12-C13 -176°; C10-C12-C13-N14 122°; C13-N14-O15-H43 -180°,0.00
2,C1-C2-C3-C4 -55°; C8-C9-C10-O11 -106°; C9-C10-C12-C13 -167°; C10-C12-C13-N14 123°; C13-N14-O15-H43 180°,0.09
3,C1-C2-C3-C4 172°; C8-C9-C10-O11 -104°; C9-C10-C12-C13 18°; C10-C12-C13-N14 -107°; C13-N14-O15-H43 178°,0.32
4,C1-C2-C3-C4 68°; C8-C9-C10-O11 -11°; C9-C10-C12-C13 170°; C10-C12-C13-N14 -123°; C13-N14-O15-H43 179°,1.15

CC[C@H]1CC[C@H]2CCC[C@H]3CCC[C@@H](C#N)[C@]32CC1

conformer,shape,relative energy (kcal/mol)
1,C1-C2-C3-C4 57°; C5 on C6 equatorial; C11 on C10 equatorial; C14 on C17 axial; C18 on C17 equatorial; C9 on C10 axial; C15 on C14 axial; C18 on C17 axial; C6 on C17 equatorial,0.00
2,C1-C2-C3-C4 163°; C5 on C6 equatorial; C11 on C10 equatorial; C14 on C17 axial; C18 on C17 equatorial; C9 on C10 axial; C15 on C14 axial; C18 on C17 axial; C6 on C17 equatorial,0.11
3,C1-C2-C3-C4 168°; C5 on C6 equatorial; C11 on C10 equatorial; C14 on C17 axial; C18 on C17 equatorial; C9 on C10 axial; C15 on C14 axial; C18 on C17 axial; C6 on C17 equatorial,1.29
4,C1-C2-C3-C4 -60°; C5 on C6 equatorial; C11 on C10 equatorial; C14 on C17 axial; C18 on C17 equatorial; C9 on C10 axial; C15 on C14 axial; C18 on C17 axial; C6 on C17 equatorial,1.41
5,C1-C2-C3-C4 -40°; C5 on C6 equatorial; C11 on C10 equatorial; C14 on C17 axial; C18 on C17 equatorial; C9 on C10 axial; C15 on C14 axial; C18 on C17 axial; C6 on C17 equatorial,5.78